Relaxed molecules, calculated positions (Å). Atoms in no particular order

atom  x (Å)   y (Å)   z (Å)
C1    -2.074  -0.728  -0.121
H2    0.354   -2.589  -0.072
C3    -0.649  2.172   -1.999
N4    1.325   3.592   -1.637
H5    1.637   2.066   0.512
H6    0.189   0.212   1.241
H7    -2.329  0.863   -2.182
O8    1.025   4.185   -2.663
C9    -0.048  0.736   0.329
C10   0.456   2.480   -1.222
O11   2.288   3.850   -0.934
O12   -0.833  -1.487  2.701
H13   2.207   -3.471  1.406
C14   1.501   -2.714  1.739
N15   -1.936  -1.676  0.712
C16   0.770   1.784   -0.065
H17   -0.855  2.746   -2.889
C18   -0.855  -1.889  1.562
F19   2.075   -1.470  1.493
H20   -2.986  -0.745  -0.717
H21   -0.185  -3.831  1.045
H22   1.339   -2.793  2.812
C23   -1.165  0.391   -0.439
C24   0.202   -2.812  0.984
C25   -1.458  1.124   -1.594

SMILES: O=C(CCF)/N=C\c1ccc([N+](=O)[O-])cc1

atom  x (Å)   y (Å)   z (Å)
C1    -2.047  -1.451  2.501
H2    -1.724  -2.423  2.152
C3    0.251   0.536   -3.035
C4    -0.448  -0.376  0.975
C5    -1.054  -0.609  -1.294
O6    -0.923  0.221   -0.232
H7    -1.708  1.112   -2.417
H8    0.958   -0.308  -3.075
H9    2.891   1.234   2.200
H10   -1.624  -0.436  -3.319
O11   0.634   0.429   1.406
H12   -1.824  0.645   2.345
H13   -2.831  -1.420  3.243
C14   -1.505  -0.337  2.019
O15   1.827   -0.389  -0.318
C16   1.749   0.341   0.634
C17   -1.150  0.192   -2.564
H18   2.534   2.290   0.837
H19   3.754   1.016   0.648
O20   -1.040  -1.806  -1.227
O21   0.580   1.649   -3.353
C22   2.811   1.275   1.117
H23   -0.113  -1.385  0.755

SMILES: C=C[C@H](OC(C)=O)OC(=O)CC=O

atom  x (Å)   y (Å)   z (Å)
H1    2.784   -2.216  0.221
H2    1.823   -2.729  -1.185
H3    -1.587  -1.686  -1.954
C4    1.878   -2.027  -0.348
O5    1.953   -0.699  -0.819
H6    -3.406  0.068   -0.903
H7    -2.704  0.987   1.244
H8    2.328   1.039   -0.124
C9    -1.545  -0.958  -1.154
H10   1.082   0.639   -2.033
H11   1.005   -2.179  0.291
H12   0.835   -0.012  1.535
C13   0.827   -0.332  -1.615
H14   0.745   3.005   1.085
C15   -2.734  -0.570  -0.323
H16   -0.917  1.729   -0.197
C17   0.300   0.926   1.372
O18   2.040   1.956   -0.039
H19   1.952   2.127   2.023
C20   -0.749  0.748   0.266
C21   -2.076  0.201   0.827
H22   -1.839  -0.499  1.632
H23   0.715   -1.054  -2.431
C24   -0.455  -0.246  -0.849
C25   1.288   2.061   1.154
H26   -3.320  -1.423  0.017
H27   -0.224  1.146   2.306

SMILES: COCC1=CCC[C@H]1CCO

atom  x (Å)   y (Å)   z (Å)
O1    0.994   2.384   -0.365
H2    -0.963  -1.798  1.729
C3    0.166   0.069   -0.612
H4    0.835   1.019   1.241
H5    0.385   0.039   -1.676
C6    -0.770  -0.761  -0.126
H7    2.530   1.285   -1.338
H8    -1.260  -1.580  -1.919
C9    2.188   1.604   -0.359
C10   -1.218  -0.828  1.301
H11   2.959   1.942   0.322
C12   0.943   1.040   0.165
H13   -0.776  -0.048  1.911
H14   -2.338  -1.915  -0.699
N15   -1.375  -1.732  -0.930
H16   -2.303  -0.719  1.354

SMILES: C/C(N)=C\[C@H]1CO1

atom  x (Å)   y (Å)   z (Å)
C1    -0.375  -0.650  1.526
O2    -0.646  0.536   0.945
C3    -0.087  0.502   -0.306
S4    0.320   1.852   -2.625
H5    0.686   -2.447  0.902
H6    1.045   -0.995  -1.401
H7    -0.815  2.470   -0.636
H8    -0.749  -0.783  2.524
C9    0.342   -1.451  0.688
C10   -0.254  1.670   -1.114
C11   0.531   -0.705  -0.502

SMILES: S=Cc1ccco1

atom  x (Å)   y (Å)   z (Å)
C1    2.596   1.956   3.911
O2    -1.839  -1.718  -0.250
C3    1.208   0.516   0.605
H4    2.955   0.124   1.760
O5    -0.348  -0.093  -0.808
C6    2.057   1.893   2.509
C7    -2.712  -2.274  -4.096
O8    1.740   2.882   1.888
H9    -3.621  -2.075  -2.218
C10   -1.421  -0.915  -1.026
H11   3.550   1.429   3.974
H12   1.445   -0.169  2.602
N13   0.203   -0.257  0.487
H14   1.522   1.177   -0.195
H15   -1.942  -1.946  -4.782
H16   -3.361  -3.074  -4.422
C17   1.939   0.505   1.903
H18   1.905   1.452   4.588
H19   2.720   2.990   4.213
C20   -1.991  -0.609  -2.391
H21   -1.180  -0.384  -3.082
H22   -2.573  0.310   -2.277
C23   -2.854  -1.721  -2.895

SMILES: C=CCC(=O)O/N=C/CC(C)=O